A distorted molecule, calculated positions (Å) and forces (kcal/mol/Å, ±0.2). Atoms in the order of the SMILES, hydrogens last

O=[N+]([O-])c1ccc(C=C=CCOC(F)(F)F)cc1

Energy above the relaxed shape: 33.4 kcal/mol

26
positions, forces
O -1.941 2.145 4.464 1.1 -3.5 -3.1
N -2.252 0.974 4.301 -6.7 -10.2 3.2
O -3.033 0.355 5.009 1.2 0.2 -1.5
C -1.644 0.260 3.173 49.0 108.9 -8.9
C -0.743 0.936 2.360 7.3 20.3 0.4
C -0.166 0.256 1.302 0.5 0.2 -0.3
C -0.482 -1.085 1.058 11.6 -6.3 -18.2
C 0.121 -1.833 -0.053 1.3 1.3 -0.6
C 0.997 -1.336 -0.895 1.2 -0.2 -1.3
C 1.856 -0.833 -1.741 -0.1 0.3 -0.2
C 1.431 -0.190 -3.021 -0.4 -0.2 0.0
O 1.933 1.161 -2.995 0.2 0.2 0.1
C 1.720 1.859 -4.118 -0.4 0.3 -0.4
F 0.419 1.966 -4.414 0.1 -0.1 0.1
F 2.307 1.305 -5.186 0.2 -0.1 0.1
F 2.211 3.072 -3.956 0.0 -0.1 0.2
C -1.395 -1.732 1.894 66.7 -35.1 -100.9
C -1.842 -0.968 2.828 -185.6 -119.6 176.7
H -0.511 1.968 2.566 2.2 1.5 -2.2
H 0.537 0.764 0.657 0.1 0.0 0.0
H -0.181 -2.867 -0.171 -0.1 -0.2 -0.1
H 2.919 -0.879 -1.536 -0.2 -0.2 0.1
H 1.863 -0.707 -3.877 0.1 0.1 0.2
H 0.347 -0.176 -3.109 0.1 0.1 0.0
H -1.644 -2.768 1.711 -4.2 3.1 6.7
H -2.688 -1.550 3.616 54.6 39.4 -50.1

Bond to hydrogen, length, relaxed length, force on H away from its neighbour:
C5–H19 1.078 1.078 1.5
C6–H20 1.081 1.081 0.1
C8–H21 1.084 1.084 0.2
C10–H22 1.084 1.084 -0.2
C11–H23 1.089 1.089 -0.2
C11–H24 1.088 1.088 -0.1
C17–H25 1.081 1.081 -3.1
C18–H26 1.294 1.079 -83.9